# Bond dissociation enthalpies of CSCN=C=N (calculated, isolated molecules, 298.15 K, ±0.4 kcal/mol)

{"bond": "C-H", "radicals_formed": "[CH2]SCN=C=N + [H] (hydrogen atom)", "bond_dissociation_enthalpy_kcal_per_mol": 94.2}
{"bond": "N-H", "radicals_formed": "CSCN=C=[N] + [H] (hydrogen atom)", "bond_dissociation_enthalpy_kcal_per_mol": 88.9}
{"bond": "C-H", "radicals_formed": "CS[CH]N=C=N + [H] (hydrogen atom)", "bond_dissociation_enthalpy_kcal_per_mol": 87.6}
{"bond": "C-S", "radicals_formed": "[CH3] (methyl radical) + N=C=NC[S]", "bond_dissociation_enthalpy_kcal_per_mol": 74.0}
{"bond": "C-N", "radicals_formed": "[CH2]SC + [N]=C=N", "bond_dissociation_enthalpy_kcal_per_mol": 66.6}
{"bond": "C-S", "radicals_formed": "C[S] + [CH2]N=C=N", "bond_dissociation_enthalpy_kcal_per_mol": 65.7}